Electron affinities of radicals, computed (isolated molecules, 298.15 K, ±2 kJ/mol)

radical	anion	electron affinity (kJ/mol)
[CH2]S(=O)(=O)c1cccc(C=CCCl)c1	[CH2-]S(=O)(=O)c1cccc(C=CCCl)c1	242